# Isomers (computed, gas phase, 298.15 K)

## C6H13NO (±0.8 kJ/mol)

{"isomer": "CCC/C(O)=C/CN", "delta_h_relative_to_the_lowest_isomer_listed_kj_per_mol": 0.0}
{"isomer": "CCC/C(O)=C\\CN", "delta_h_relative_to_the_lowest_isomer_listed_kj_per_mol": 23.2}

## C12H10O3 (±1 kJ/mol)

{"isomer": "O=C[C@H](/C=C/c1ccco1)c1ccco1", "delta_h_relative_to_the_lowest_isomer_listed_kj_per_mol": 0.0}
{"isomer": "O=C[C@H](/C=C\\c1ccco1)c1ccco1", "delta_h_relative_to_the_lowest_isomer_listed_kj_per_mol": 3.0}

## C12H8F3N3O4 (±4 kJ/mol)

{"isomer": "COC(=O)c1ccc(NC(=O)c2ncon2)cc1C(F)(F)F", "delta_h_relative_to_the_lowest_isomer_listed_kj_per_mol": 0.0}
{"isomer": "O=C(Oc1cnnnc1OC(F)(F)F)c1cccc(CO)c1", "delta_h_relative_to_the_lowest_isomer_listed_kj_per_mol": 135.1}
{"isomer": "COC(=O)c1ccncc1/N=N/c1cocc1OC(F)(F)F", "delta_h_relative_to_the_lowest_isomer_listed_kj_per_mol": 180.8}

## C12H15ClN6O (±4 kJ/mol)

{"isomer": "N[C@H]1CC[C@@](Cl)(COc2ccnc3nnncc23)CN1", "delta_h_relative_to_the_lowest_isomer_listed_kj_per_mol": 0.0}
{"isomer": "NC[C@H](C/C=C\\c1nccnn1)Cc1nonc1CCl", "delta_h_relative_to_the_lowest_isomer_listed_kj_per_mol": 177.8}

## C5H9N3O3 (±2 kJ/mol)

{"isomer": "NC(=O)CNC(=O)[C@H](N)C=O", "delta_h_relative_to_the_lowest_isomer_listed_kj_per_mol": 0.0}
{"isomer": "NC/C=N/OC(=O)CC(N)=O", "delta_h_relative_to_the_lowest_isomer_listed_kj_per_mol": 169.9}
{"isomer": "CC(=O)NNC(=O)N[C@H]1CO1", "delta_h_relative_to_the_lowest_isomer_listed_kj_per_mol": 178.6}
{"isomer": "COc1[nH]nnc1O[C@H](C)O", "delta_h_relative_to_the_lowest_isomer_listed_kj_per_mol": 251.6}
{"isomer": "C=CCNC(=O)NC[N+](=O)[O-]", "delta_h_relative_to_the_lowest_isomer_listed_kj_per_mol": 328.2}
{"isomer": "NC(=O)[C@H]1CCN([N+](=O)[O-])C1", "delta_h_relative_to_the_lowest_isomer_listed_kj_per_mol": 331.7}
{"isomer": "CC(=O)NC/N=C/C[N+](=O)[O-]", "delta_h_relative_to_the_lowest_isomer_listed_kj_per_mol": 349.7}
{"isomer": "C=C[C@H](N)C(=O)NC[N+](=O)[O-]", "delta_h_relative_to_the_lowest_isomer_listed_kj_per_mol": 350.1}
{"isomer": "CC(=O)NC/C=N/C[N+](=O)[O-]", "delta_h_relative_to_the_lowest_isomer_listed_kj_per_mol": 350.6}
{"isomer": "CN(/C=C/[N+](=O)[O-])CC(N)=O", "delta_h_relative_to_the_lowest_isomer_listed_kj_per_mol": 352.0}
{"isomer": "CN(C)[C@H]1C(=O)N[C@@H]1[N+](=O)[O-]", "delta_h_relative_to_the_lowest_isomer_listed_kj_per_mol": 411.8}

## C10H15F3O (±1 kJ/mol)

{"isomer": "FC(F)(F)O[C@H]1CC[C@@H](C2CCC2)C1", "delta_h_relative_to_the_lowest_isomer_listed_kj_per_mol": 0.0}
{"isomer": "FC(F)(F)O[C@H]1CC[C@H](C2CCC2)C1", "delta_h_relative_to_the_lowest_isomer_listed_kj_per_mol": 2.9}

## C17H24N4OS (±1.4 kJ/mol)

{"isomer": "ON[C@H]1NC[C@H]2CCCCC[C@@]2(Cc2cccc3ncsc23)N1", "delta_h_relative_to_the_lowest_isomer_listed_kj_per_mol": 0.0}
{"isomer": "ON[C@H]1NC[C@@H]2CCCCC[C@@]2(Cc2cccc3ncsc23)N1", "delta_h_relative_to_the_lowest_isomer_listed_kj_per_mol": 8.9}
{"isomer": "ON[C@H]1NC[C@@H]2CCCCC[C@]2(Cc2cccc3ncsc23)N1", "delta_h_relative_to_the_lowest_isomer_listed_kj_per_mol": 9.2}
{"isomer": "ON[C@H]1NC[C@H]2CCCCC[C@]2(Cc2cccc3ncsc23)N1", "delta_h_relative_to_the_lowest_isomer_listed_kj_per_mol": 21.8}

## C12H18O (±1 kJ/mol)

{"isomer": "CC(=O)[C@@H]1C=C[C@H](C(C)(C)C)C=C1", "delta_h_relative_to_the_lowest_isomer_listed_kj_per_mol": 0.0}
{"isomer": "CC(=O)[C@@H]1C=C[C@@H](C(C)(C)C)C=C1", "delta_h_relative_to_the_lowest_isomer_listed_kj_per_mol": 0.8}